Computed heats of reaction (isolated molecules, 298.15 K, ±0.03 eV)

reaction: reaction enthalpy (eV); Gibbs energy of reaction (eV)
COCC(C)(CCl)c1ccccc1 + hydrogen chloride, Cl ⇌ COCC(C)(C)c1ccccc1 + chlorine, ClCl: 1.242; 1.211
COCC(C)(C)c1cccc([N+](=O)[O-])c1 + water, O ⇌ COCC(C)(C)c1ccccc1 + nitric acid, O[N+](=O)[O-]: 1.362; 1.293